Geometry and vibrations of COC[P@](C)N1CCCC[C@@H](NS(=O)(=O)c2nnncc2NO)C1, C12H23N6O4PS, calculated (gas phase, Å, at the energy minimum)

Vibrational wavenumbers, cm⁻¹: 17, 32, 33, 58, 67, 76, 92, 106, 114, 123, 142, 150, 165, 166, 201, 208, 219, 224, 237, 252, 268, 273, 287, 301, 306, 323, 331, 348, 360, 379, 402, 411, 438, 463, 473, 507, 526, 540, 563, 590, 612, 630, 660, 679, 708, 714, 732, 770, 791, 794, 820, 855, 880, 890, 892, 904, 915, 937, 943, 965, 979, 986, 1001, 1044, 1057, 1072, 1077, 1115, 1120, 1131, 1147, 1153, 1161, 1183, 1203, 1214, 1221, 1239, 1243, 1252, 1262, 1284, 1313, 1318, 1330, 1334, 1358, 1368, 1373, 1379, 1388, 1391, 1398, 1403, 1416, 1425, 1436, 1455, 1468, 1471, 1475, 1477, 1488, 1490, 1493, 1494, 1498, 1506, 1512, 1516, 1575, 1593, 2959, 2983, 2992, 3006, 3021, 3024, 3027, 3029, 3037, 3044, 3052, 3061, 3075, 3081, 3088, 3096, 3113, 3132, 3135, 3224, 3511, 3544, 3807
Zero-point energy: 239.0 kcal/mol
Entropy at 298.15 K (vibrations below 60 cm^-1 counted as 60): 696.4 J/(mol K)
Rotational constants (GHz): 0.295, 0.179, 0.155

47
C12H23N6O4PS
N -0.6536 0.9765 -1.9772
N -1.3424 -3.5438 -0.4032
C -1.4171 -2.2185 1.4821
H 3.5914 -1.0781 0.3725
H 1.7451 1.5396 -3.6785
H -0.6252 0.0839 0.5766
H 0.4859 3.3658 1.0871
C 1.9371 -0.0205 -1.3358
C -1.7583 0.5197 -1.1604
H 2.2383 1.0281 -1.2087
H 1.3583 3.1279 -1.3070
N -2.6733 0.1238 1.0597
H 3.0196 0.4817 1.0064
H 0.4939 0.7633 -4.6731
H -2.6635 1.0768 -1.4342
C 2.7307 -0.5536 0.7976
N 0.2299 -2.4716 3.2638
N -1.9153 -2.5969 0.3104
H 1.9897 -0.0953 -4.3103
O 1.5972 -2.7842 3.4099
H 0.8479 1.7528 0.5279
C 0.1617 2.5913 0.3911
O -3.5710 -1.4384 2.7397
H 1.2292 -4.2451 1.4641
O 1.6280 -0.6024 -0.0837
C 0.3092 -3.7525 1.1903
H -2.0156 2.7814 0.4135
C -1.2359 2.1131 0.7913
C -0.2620 -2.7837 2.0198
H 0.0464 -1.5166 3.5506
H 1.6114 -3.3897 4.1564
H -3.4085 -0.2512 0.4719
H -1.3142 2.1188 1.8782
H -1.9333 -0.5375 -1.3696
C -1.5097 0.6828 0.3368
N -0.2281 -4.1144 0.0333
H -0.1183 2.6615 -3.0826
C -0.5254 2.4205 -2.1000
H -1.5434 2.8185 -2.0871
H -0.0016 4.1918 -1.0478
P 0.4674 -0.2019 -2.4543
C 1.2492 0.5950 -3.9071
O -1.4188 -0.2606 3.1443
H 2.4371 -1.0422 1.7237
C 0.3020 3.1418 -1.0294
H 2.7743 -0.5543 -1.8078
S -2.3464 -0.9034 2.2589